**Bond dissociation enthalpies, computed (isolated molecules, 298.15 K, ±0.5 kcal/mol)**

C=COCC(=C)C(C)C:

bond	radicals formed	bond dissociation enthalpy (kcal/mol)
C-O	C=C[O] + [CH2]C(=C)C(C)C	51.9
C-C	C=COCC(=C)[CH]C + [CH3]	75.5
C-H	C=COCC(=C)[C](C)C + [H]	84.7
C-H	C=CO[CH]C(=C)C(C)C + [H]	84.7
C-C	[CH2]OC=C + C=[C]C(C)C	96.5
C-C	C=[C]COC=C + C[CH]C	98.1
C-O	[CH]=C + C=C(C[O])C(C)C	100.9
C-H	[CH2]C(C)C(=C)COC=C + [H]	102.1
C-H	C=[C]OCC(=C)C(C)C + [H]	109.7
C-H	[CH]=C(COC=C)C(C)C + [H]	111.7
C-H	[CH]=COCC(=C)C(C)C + [H]	112.8

C=COCC(=C)C1CC1:

bond	radicals formed	bond dissociation enthalpy (kcal/mol)
C-O	C=C[O] + [CH2]C(=C)C1CC1	52.6
C-H	C=CO[CH]C(=C)C1CC1 + [H]	84.8
C-C	[CH2]OC=C + C=[C]C1CC1	95.7
C-H	C=COCC(=C)[C]1CC1 + [H]	96.2
C-O	[CH]=C + C=C(C[O])C1CC1	100.8
C-H	C=COCC(=C)C1[CH]C1 + [H]	108.9
C-C	C=[C]COC=C + [CH]1CC1	109.6
C-H	C=[C]OCC(=C)C1CC1 + [H]	110.3
C-H	[CH]=C(COC=C)C1CC1 + [H]	112.3
C-H	[CH]=COCC(=C)C1CC1 + [H]	112.9

C=COCC(=C)C1CO1:

bond	radicals formed	bond dissociation enthalpy (kcal/mol)
C-O	C=C[O] + [CH2]C(=C)C1CO1	51.2
C-H	C=CO[CH]C(=C)C1CO1 + [H]	83.6
C-H	C=COCC(=C)[C]1CO1 + [H]	94.8
C-C	[CH2]OC=C + C=[C]C1CO1	97.7
C-O	[CH]=C + C=C(C[O])C1CO1	101.0
C-H	C=COCC(=C)C1[CH]O1 + [H]	104.3
C-C	C=[C]COC=C + [CH]1CO1	106.6
C-H	C=[C]OCC(=C)C1CO1 + [H]	110.3
C-H	[CH]=COCC(=C)C1CO1 + [H]	112.5
C-H	[CH]=C(COC=C)C1CO1 + [H]	112.7